# Computed proton affinities (gas phase, 298.15 K, ±0.02 eV)

## CSc1ccc2nc(S)[nH]c2c1

ion formed: atom | proton affinity (eV)
CSc1ccc2[nH+]c(S)[nH]c2c1: N | 9.853
C[SH+]c1ccc2nc(S)[nH]c2c1: S | 8.921
CSc1ccc2nc([SH2+])[nH]c2c1: S | 7.896

## C=CC1CN(CN)CCO1

C=CC1C[NH+](CN)CCO1: N | 9.976
C=CC1CN(C[NH3+])CCO1: N | 9.661
C=CC1CN(CN)CC[OH+]1: O | 8.744

## CC(=O)NC(C)CC#N

CC(=[OH+])NC(C)CC#N: O | 9.106
CC(=O)NC(C)CC#[NH+]: N | 8.351

## C=CCCO[SiH2]C

C=CCC[OH+][SiH2]C: O | 8.729

## Oc1cccc(OCS)c1

Oc1cccc(OC[SH2+])c1: S | 8.245
Oc1cccc([OH+]CS)c1: O | 8.204
[OH2+]c1cccc(OCS)c1: O | 7.791

## O=P(O)(O)CC1CO1

OP(O)(=[OH+])CC1CO1: O | 9.073

## C=CCNS(=O)(=O)c1cccc(N)c1

C=CCNS(=O)(=O)c1cccc([NH3+])c1: N | 8.906
C=CCNS(=O)(=[OH+])c1cccc(N)c1: O | 8.764